## Computed proton affinities of C=CCOC(C#N)C=C (isolated molecules, 298.15 K, ±0.02 eV)

{"ion_formed": "C=CCOC(C#[NH+])C=C", "atom": "N", "proton_affinity_ev": 8.231}
{"ion_formed": "C=CC[OH+]C(C#N)C=C", "atom": "O", "proton_affinity_ev": 8.040}